# Enthalpies of isomers, calculated (gas phase, 298.15 K)

## C8H14S (±0.8 kJ/mol)

isomer,enthalpy above the lowest of these (kJ/mol)
C[C@@H]1CC[C@H]2CS[C@H]2C1,0.0
C[C@@H]1CC[C@@H]2CS[C@@H]2C1,2.5
C[C@@H]1CC[C@H]2CS[C@@H]2C1,18.4
C[C@@H]1CC[C@@H]2CS[C@H]2C1,26.6

## C10H8BrNO3 (±3 kJ/mol)

isomer,enthalpy above the lowest of these (kJ/mol)
O=C[C@@H]1Cc2cncc(C(=O)O)c2[C@H]1Br,0.0
C#Cc1ccc(CCO)c(Br)c1[N+](=O)[O-],495.7

## C12H22O2 (±1 kJ/mol)

isomer,enthalpy above the lowest of these (kJ/mol)
CCO[C@@H]1C[C@H](O)CC[C@@H]2CCC[C@@H]21,0.0
CCO[C@@H]1C[C@H](O)CC[C@@H]2CCC[C@H]21,3.0
CCO[C@@H]1C[C@@H](O)CC[C@@H]2CCC[C@H]21,3.6
CCO[C@@H]1C[C@@H](O)CC[C@@H]2CCC[C@@H]21,4.5

## C9H14O5S (±1 kJ/mol)

isomer,enthalpy above the lowest of these (kJ/mol)
COC(=O)[C@@H]1CSCO[C@H](C(=O)OC)C1,0.0
COC(=O)[C@@H]1CSCO[C@@H](C(=O)OC)C1,0.8